## Calculated vibrations (isolated molecules, harmonic)

### CC(=O)[C@H]1CCNCN1CO[C@H]1C[C@@H]1CO, C11H20N2O3

Frequencies (harmonic, cm-1): 27, 51, 56, 80, 113, 129, 157, 158, 176, 201, 227, 270, 285, 318, 336, 377, 384, 428, 437, 470, 504, 531, 541, 585, 600, 626, 655, 792, 811, 823, 824, 848, 910, 915, 931, 970, 990, 998, 1015, 1032, 1039, 1044, 1054, 1061, 1068, 1083, 1107, 1130, 1141, 1156, 1180, 1190, 1206, 1228, 1240, 1247, 1264, 1270, 1285, 1304, 1340, 1345, 1360, 1375, 1376, 1380, 1386, 1398, 1409, 1434, 1458, 1472, 1477, 1485, 1493, 1496, 1502, 1505, 1513, 1519, 1528, 1770, 2964, 2966, 3001, 3023, 3032, 3037, 3049, 3071, 3089, 3092, 3105, 3110, 3127, 3146, 3154, 3162, 3171, 3243, 3518, 3626
Zero-point energy: 8.591 eV
Entropy at 298.15 K (vibrations below 60 cm^-1 counted as 60): 528.6 J/(mol K)
Rotational constants (GHz): 0.684, 0.471, 0.348

### CC(=O)[C@H]1CCNCN1CO[C@@H]1C[C@H]1CO, C11H20N2O3

Frequencies (harmonic, cm-1): 31, 46, 68, 71, 100, 114, 115, 135, 147, 188, 232, 255, 278, 287, 336, 371, 379, 413, 436, 469, 492, 504, 527, 538, 568, 609, 662, 790, 811, 819, 838, 845, 897, 917, 944, 966, 989, 1009, 1016, 1028, 1036, 1047, 1064, 1077, 1078, 1096, 1118, 1120, 1134, 1146, 1173, 1180, 1201, 1217, 1240, 1257, 1260, 1271, 1285, 1298, 1333, 1352, 1357, 1367, 1379, 1380, 1388, 1397, 1419, 1437, 1446, 1453, 1474, 1477, 1483, 1493, 1508, 1509, 1516, 1518, 1527, 1753, 2908, 2946, 2990, 3015, 3023, 3048, 3050, 3077, 3079, 3086, 3094, 3107, 3118, 3127, 3145, 3166, 3175, 3240, 3538, 3772
Zero-point energy: 8.568 eV
Entropy at 298.15 K (vibrations below 60 cm^-1 counted as 60): 539.7 J/(mol K)
Rotational constants (GHz): 0.831, 0.381, 0.306

### NC(=O)c1ccc(CO)cc1, C8H9NO2

Frequencies (harmonic, cm-1): 34, 64, 92, 158, 224, 272, 318, 334, 375, 413, 432, 484, 507, 553, 619, 644, 697, 729, 773, 832, 858, 868, 977, 995, 1001, 1037, 1074, 1097, 1130, 1148, 1198, 1211, 1238, 1318, 1333, 1381, 1384, 1416, 1447, 1510, 1550, 1620, 1628, 1664, 1758, 3027, 3090, 3176, 3184, 3204, 3212, 3599, 3731, 3835
Zero-point energy: 4.368 eV
Entropy at 298.15 K (vibrations below 60 cm^-1 counted as 60): 418.4 J/(mol K)
Rotational constants (GHz): 3.321, 0.554, 0.488

### NCNC(=O)NCC1CC1, C6H13N3O

Frequencies (harmonic, cm-1): 39, 52, 77, 101, 122, 215, 248, 283, 328, 391, 395, 466, 492, 517, 593, 709, 777, 782, 814, 844, 859, 876, 928, 951, 994, 1037, 1046, 1059, 1078, 1129, 1148, 1164, 1190, 1204, 1222, 1236, 1283, 1311, 1368, 1405, 1417, 1433, 1472, 1479, 1485, 1504, 1520, 1558, 1666, 1754, 3055, 3089, 3126, 3137, 3146, 3148, 3179, 3226, 3241, 3509, 3599, 3606, 3618
Zero-point energy: 5.499 eV
Entropy at 298.15 K (vibrations below 60 cm^-1 counted as 60): 434.1 J/(mol K)
Rotational constants (GHz): 4.176, 0.540, 0.526

### Cc1nnc(SCC(=O)N[C@H]2[C@H]3CCC[C@@H]3CS[C@H]3CCC[C@@H]23)o1, C17H25N3O2S2

Frequencies (harmonic, cm-1): 23, 38, 40, 50, 64, 68, 75, 91, 102, 128, 137, 167, 173, 187, 208, 214, 237, 250, 271, 279, 291, 305, 323, 336, 367, 400, 403, 456, 484, 513, 534, 544, 584, 611, 621, 644, 664, 670, 688, 697, 703, 739, 757, 777, 789, 806, 861, 866, 890, 901, 912, 932, 934, 959, 967, 968, 975, 987, 987, 1004, 1007, 1029, 1039, 1051, 1067, 1072, 1073, 1088, 1090, 1132, 1140, 1147, 1174, 1186, 1206, 1210, 1214, 1222, 1244, 1250, 1256, 1267, 1272, 1278, 1283, 1290, 1308, 1310, 1323, 1329, 1332, 1338, 1340, 1344, 1348, 1358, 1369, 1376, 1380, 1401, 1414, 1424, 1424, 1459, 1486, 1491, 1493, 1494, 1498, 1498, 1514, 1521, 1530, 1561, 1646, 1736, 2991, 2999, 3016, 3024, 3033, 3036, 3044, 3048, 3052, 3053, 3060, 3065, 3065, 3084, 3085, 3088, 3096, 3104, 3108, 3115, 3115, 3132, 3146, 3170, 3578
Zero-point energy: 11.238 eV
Entropy at 298.15 K (vibrations below 60 cm^-1 counted as 60): 666.5 J/(mol K)
Rotational constants (GHz): 0.280, 0.184, 0.168

### Cc1nnc(SCC(=O)N[C@H]2[C@H]3CCC[C@@H]3CS[C@@H]3CCC[C@H]23)o1, C17H25N3O2S2

Frequencies (harmonic, cm-1): 30, 43, 46, 50, 66, 74, 76, 100, 121, 130, 144, 159, 172, 190, 198, 218, 234, 249, 269, 288, 300, 333, 334, 348, 366, 406, 420, 442, 473, 494, 538, 573, 581, 598, 608, 643, 661, 693, 700, 706, 724, 742, 756, 777, 795, 812, 854, 863, 898, 904, 912, 932, 937, 956, 968, 974, 980, 988, 994, 1006, 1010, 1033, 1041, 1046, 1061, 1069, 1074, 1091, 1096, 1126, 1146, 1152, 1156, 1174, 1197, 1206, 1219, 1219, 1239, 1252, 1252, 1263, 1273, 1279, 1301, 1305, 1311, 1316, 1327, 1331, 1335, 1340, 1342, 1343, 1346, 1353, 1361, 1380, 1396, 1411, 1417, 1424, 1447, 1460, 1486, 1492, 1492, 1494, 1498, 1498, 1514, 1520, 1523, 1579, 1649, 1739, 3012, 3020, 3030, 3032, 3033, 3037, 3040, 3042, 3048, 3049, 3060, 3063, 3070, 3086, 3088, 3092, 3096, 3100, 3105, 3112, 3114, 3132, 3162, 3170, 3548
Zero-point energy: 11.257 eV
Entropy at 298.15 K (vibrations below 60 cm^-1 counted as 60): 661.8 J/(mol K)
Rotational constants (GHz): 0.264, 0.186, 0.170